Computed enthalpies of isomers (isolated molecules, 298.15 K):

C6H10F2N2O2 (±0.02 eV)

isomer: ΔH relative to the lowest isomer listed (eV)
CN(C)/C=N/OC(=O)CC(F)F: 2.646
CO/C(CC(F)F)=N/CC(N)=O: 0.933
NC(=O)N1CCCO[C@H]1C(F)F: 0.787
CC(=O)[C@H](N)C(=O)NCC(F)F: 0.477
CC(=O)NC[C@H](F)C(=O)NCF: 0.283
CN(CC(F)F)C(=O)CC(N)=O: 0.180
CC(=O)NCC(=O)NCC(F)F: 0.000

C11H22N2O2 (±0.03 eV)

CON[C@H]1C[C@H]2CCCC[C@@H]2C[C@H]1NO: 4.306
CC(C)C[C@H](C(=O)NCC(N)=O)C(C)C: 0.000

C4H10N2O (±0.007 eV)

COC/N=C\CN: 0.186
COC/N=C/CN: 0.000

C14H17N5O3S (±0.014 eV)

N[C@H](C(=O)c1cnc[nH]1)c1nc[nH]c1O[C@]1(S)C[C@@H]2CCO[C@@H]21: 0.153
N[C@H](C(=O)c1cnc[nH]1)c1nc[nH]c1O[C@]1(S)C[C@H]2CCO[C@H]21: 0.142
N[C@H](C(=O)c1cnc[nH]1)c1nc[nH]c1O[C@@]1(S)C[C@H]2CCO[C@H]21: 0.000

C12H12F3NO (±0.03 eV)

O=C(NCC1CC1)c1cccc(C(F)(F)F)c1: 1.011
O=C(CC(F)(F)F)Nc1cccc(C2CC2)c1: 0.940
O=C(CC1CC1)Nc1cccc(C(F)(F)F)c1: 0.939
O=C(N[C@H](C1CC1)C(F)(F)F)c1ccccc1: 0.907
O=C(NCC(F)(F)F)c1cccc(C2CC2)c1: 0.880
CC(C)(COC(F)(F)F)c1cccc(C#N)c1: 0.695
CC(=O)NC/C=C/c1cccc(C(F)(F)F)c1: 0.565
CC(=O)Nc1cccc(/C=C/CC(F)(F)F)c1: 0.349
O=C1C[C@H](Cc2ccccc2)CN1C(F)(F)F: 0.157
O=C1C[C@H](C(F)(F)F)CCN1c1ccccc1: 0.107
O=C1C[C@H](C(F)(F)F)CN1Cc1ccccc1: 0.000

C5H14N2O2Si (±0.02 eV)

CONC(=O)N[Si](C)(C)C: 1.900
C[Si](C)(C)N(CN)C(=O)O: 0.047
C[Si](C)(C)NC(=O)NCO: 0.000